Acidities of [N-]=[N+]=NCS (computed, gas phase, 298.15 K, from a machine-learned potential, ±1.7 kJ/mol)

{"ion_formed": "[N-]=[N+]=NC[S-]", "atom": "S", "deprotonation_enthalpy_kj_per_mol": 1430}